## Vibrations, calculated (gas phase, harmonic)

### O=C(O)CC(=O)/C=C\[C@H](O)c1ccccc1, C12H12O4

Harmonic vibrations (cm^-1): 12, 22, 30, 38, 79, 94, 146, 164, 210, 250, 275, 334, 385, 401, 409, 434, 481, 517, 524, 580, 593, 621, 626, 658, 689, 712, 740, 756, 790, 851, 864, 886, 911, 936, 964, 992, 1002, 1007, 1018, 1038, 1051, 1086, 1120, 1146, 1167, 1172, 1197, 1230, 1232, 1248, 1254, 1306, 1326, 1341, 1358, 1403, 1428, 1452, 1454, 1485, 1536, 1634, 1657, 1658, 1734, 1818, 3012, 3068, 3131, 3160, 3162, 3180, 3181, 3192, 3204, 3221, 3750, 3766
Zero-point energy: 578 kJ/mol
Entropy at 298.15 K (vibrations below 60 cm^-1 counted as 60): 516.1 J/(mol K)
Rotational constants (GHz): 1.238, 0.235, 0.207

### O=C(O)CC(=O)/C=C/[C@H](O)c1cccs1, C10H10O4S

Harmonic vibrations (cm^-1): 8, 23, 30, 42, 72, 98, 135, 159, 211, 219, 267, 290, 344, 368, 397, 406, 458, 540, 598, 608, 626, 640, 680, 687, 720, 765, 786, 850, 854, 866, 879, 886, 920, 950, 964, 969, 1016, 1061, 1098, 1101, 1140, 1190, 1222, 1224, 1249, 1280, 1299, 1325, 1332, 1386, 1395, 1415, 1421, 1475, 1477, 1576, 1682, 1735, 1837, 2994, 3057, 3095, 3177, 3207, 3208, 3228, 3254, 3447, 3840
Zero-point energy: 489 kJ/mol
Entropy at 298.15 K (vibrations below 60 cm^-1 counted as 60): 518.0 J/(mol K)
Rotational constants (GHz): 1.349, 0.196, 0.190

### O=C(O)C[C@H](O)/C=C\C(=O)B(O)O, C6H9BO6

Harmonic vibrations (cm^-1): 28, 42, 53, 62, 121, 126, 150, 192, 247, 303, 317, 354, 397, 423, 446, 491, 513, 545, 557, 614, 625, 644, 681, 689, 732, 811, 843, 900, 909, 1016, 1019, 1042, 1055, 1071, 1105, 1118, 1175, 1215, 1243, 1281, 1301, 1364, 1383, 1408, 1423, 1453, 1471, 1488, 1631, 1698, 1797, 3049, 3065, 3128, 3164, 3191, 3765, 3780, 3783, 3849
Zero-point energy: 433 kJ/mol
Entropy at 298.15 K (vibrations below 60 cm^-1 counted as 60): 487.8 J/(mol K)
Rotational constants (GHz): 1.535, 0.352, 0.308